**Electron affinities of radicals (computed, gas phase, 298.15 K, machine-learned potential, ±0.02 eV)**

radical: anion, electron affinity (eV)
CCC=CCO[O]: CCC=CCO[O-], 1.306
CC(C)C=CCO[O]: CC(C)C=CCO[O-], 1.322
COCC=CCO[O]: COCC=CCO[O-], 1.508